Computed isomers (gas phase, 298.15 K)

**C7H12O2SSi (±0.5 kcal/mol)**

isomer	relative enthalpy (kcal/mol)
COC[SiH2]OCc1cccs1	0.0
O[C@@H]([SiH3])[C@@H](O)Cc1cccs1	13.2

**C11H13N3O4S2 (±0.3 kcal/mol)**

isomer	relative enthalpy (kcal/mol)
C#C[C@@]1(C)CC[C@H](S(=O)(=O)Nc2cc(/C=N\O)sn2)O1	0.0
C#C[C@@]1(C)CC[C@@H](S(=O)(=O)Nc2cc(/C=N\O)sn2)O1	1.6
C#C[C@@]1(C)CC[C@H](S(=O)(=O)Nc2cc(/C=N/O)sn2)O1	2.3
C#C[C@@]1(C)CC[C@@H](S(=O)(=O)Nc2cc(/C=N/O)sn2)O1	2.5

**C8H20N2OSi (±0.2 kcal/mol)**

isomer	relative enthalpy (kcal/mol)
C[C@@]1([Si](C)(C)C)NCC[C@H](N)O1	0.0
C[C@@]1([Si](C)(C)C)NCC[C@@H](N)O1	0.6

**C17H33N3 (±0.3 kcal/mol)**

isomer	relative enthalpy (kcal/mol)
C[C@@H]1NCCC[C@@H]1CN[C@@H]1CCC[C@H]2CCCN[C@H]2C1	0.0
C[C@@H]1NCCC[C@@H]1CN[C@@H]1CCC[C@@H]2CCCN[C@@H]2C1	0.4
C[C@@H]1NCCC[C@@H]1CN[C@H]1CCC[C@H]2CCCN[C@H]2C1	1.0
C[C@@H]1NCCC[C@@H]1CN[C@H]1CCC[C@H]2CCCN[C@@H]2C1	4.7

**C8H16BFN2O5S4 (±0.3 kcal/mol)**

isomer	relative enthalpy (kcal/mol)
N[C@@]1(S(N)(=O)=O)O[C@@H](S)[C@H](F)S[C@@]2(B(O)O)CCSC[C@H]21	0.0
N[C@@]1(S(N)(=O)=O)O[C@@H](S)[C@H](F)S[C@]2(B(O)O)CCSC[C@H]21	2.2
N[C@@]1(S(N)(=O)=O)O[C@@H](S)[C@H](F)S[C@]2(B(O)O)CCSC[C@@H]21	7.4
N[C@@]1(S(N)(=O)=O)O[C@@H](S)[C@@H](F)S[C@@]2(B(O)O)CCSC[C@@H]21	9.3

**C8H9BrN4O6 (±0.3 kcal/mol)**

isomer	relative enthalpy (kcal/mol)
COC(=O)[C@@H](Br)C(=O)N(/C=N/O)c1onnc1OC	0.0
COC(=O)[C@@H](Br)C(=O)N(/C=N\O)c1onnc1OC	0.1